# Vibrations (calculated, gas phase, harmonic)

## CCO[C@@H]1CCCCC[C@@H](S(=O)(=O)Nc2nnsn2)C1, C11H20N4O3S2

Harmonic vibrations (cm^-1): 18, 32, 35, 53, 60, 91, 121, 128, 142, 170, 177, 209, 215, 245, 259, 269, 283, 300, 307, 364, 380, 396, 406, 416, 454, 472, 497, 538, 547, 549, 578, 616, 636, 728, 748, 758, 792, 805, 827, 833, 848, 854, 876, 888, 893, 905, 941, 966, 1001, 1027, 1047, 1058, 1079, 1101, 1121, 1122, 1138, 1152, 1160, 1171, 1189, 1192, 1204, 1216, 1252, 1257, 1287, 1301, 1310, 1313, 1316, 1331, 1350, 1368, 1378, 1386, 1393, 1399, 1400, 1409, 1410, 1434, 1447, 1474, 1488, 1492, 1492, 1495, 1502, 1507, 1510, 1526, 1531, 1559, 2974, 2992, 3025, 3027, 3036, 3042, 3044, 3048, 3050, 3055, 3062, 3079, 3082, 3090, 3094, 3099, 3128, 3132, 3136, 3581
Zero-point energy: 206.9 kcal/mol
Entropy at 298.15 K (vibrations below 60 cm^-1 counted as 60): 606.4 J/(mol K)
Rotational constants (GHz): 0.379, 0.201, 0.176

## CCO[C@@H]1CCCCC[C@H](S(=O)(=O)Nc2nnsn2)C1, C11H20N4O3S2

Harmonic vibrations (cm^-1): 22, 24, 32, 42, 52, 80, 103, 140, 154, 166, 190, 215, 244, 254, 264, 268, 294, 304, 322, 337, 343, 377, 406, 417, 435, 491, 513, 533, 545, 569, 631, 667, 682, 703, 757, 760, 790, 796, 825, 839, 855, 863, 875, 894, 896, 930, 951, 985, 991, 1026, 1043, 1059, 1086, 1095, 1126, 1133, 1143, 1162, 1166, 1176, 1179, 1190, 1194, 1226, 1248, 1280, 1295, 1297, 1309, 1314, 1320, 1342, 1354, 1379, 1390, 1394, 1395, 1401, 1408, 1412, 1418, 1422, 1443, 1469, 1491, 1494, 1495, 1500, 1508, 1511, 1525, 1528, 1535, 1557, 2976, 3010, 3015, 3018, 3022, 3027, 3047, 3051, 3059, 3059, 3065, 3067, 3075, 3081, 3100, 3105, 3113, 3128, 3136, 3338
Zero-point energy: 206.9 kcal/mol
Entropy at 298.15 K (vibrations below 60 cm^-1 counted as 60): 603.3 J/(mol K)
Rotational constants (GHz): 0.325, 0.252, 0.239

## CS(=O)(=O)/C=C\C=N/C(F)(F)F, C5H6F3NO2S

Harmonic vibrations (cm^-1): 18, 29, 71, 121, 151, 195, 205, 244, 284, 318, 340, 384, 449, 485, 513, 530, 575, 629, 638, 729, 744, 760, 812, 846, 975, 981, 999, 1003, 1083, 1182, 1195, 1210, 1257, 1287, 1354, 1380, 1395, 1439, 1460, 1462, 1635, 1696, 3060, 3165, 3176, 3179, 3204, 3214
Zero-point energy: 74.4 kcal/mol
Entropy at 298.15 K (vibrations below 60 cm^-1 counted as 60): 456.7 J/(mol K)
Rotational constants (GHz): 2.347, 0.326, 0.323

## C=CCCCSC, C6H12S

Harmonic vibrations (cm^-1): 43, 47, 88, 156, 179, 215, 244, 344, 426, 446, 642, 702, 752, 805, 877, 916, 939, 960, 976, 991, 1017, 1030, 1092, 1124, 1164, 1242, 1290, 1311, 1326, 1357, 1369, 1387, 1458, 1477, 1482, 1487, 1492, 1494, 1694, 3028, 3035, 3038, 3041, 3076, 3088, 3093, 3124, 3131, 3144, 3144, 3234
Zero-point energy: 104.7 kcal/mol
Entropy at 298.15 K (vibrations below 60 cm^-1 counted as 60): 399.8 J/(mol K)
Rotational constants (GHz): 3.417, 1.196, 1.022

## O=[N+]([O-])/C=C/F, C2H2FNO2

Harmonic vibrations (cm^-1): 108, 225, 255, 426, 520, 731, 770, 849, 955, 1013, 1200, 1244, 1317, 1402, 1590, 1720, 3248, 3276
Zero-point energy: 29.8 kcal/mol
Entropy at 298.15 K (vibrations below 60 cm^-1 counted as 60): 315.2 J/(mol K)
Rotational constants (GHz): 11.483, 2.044, 1.736